# Computed bond dissociation enthalpies (gas phase, 298.15 K, from a machine-learned potential, ±2 kJ/mol)

## OCc1cc(S)cc(CO)c1

| bond | radicals formed | bond dissociation enthalpy (kJ/mol) |
| --- | --- | --- |
| C-H | OCc1[c]c(CO)cc(S)c1 + hydrogen atom, [H] | 478 |
| C-H | OCc1[c]c(S)cc(CO)c1 + hydrogen atom, [H] | 475 |
| O-H | [O]Cc1cc(S)cc(CO)c1 + hydrogen atom, [H] | 440 |
| C-C | [CH2]O + OCc1c[c]cc(S)c1 | 415 |
| C-S | OCc1c[c]cc(CO)c1 + sulfanyl radical, [SH] | 367 |
| C-H | O[CH]c1cc(S)cc(CO)c1 + hydrogen atom, [H] | 347 |
| C-O | hydroxyl radical, [OH] + [CH2]c1cc(S)cc(CO)c1 | 340 |
| S-H | OCc1cc([S])cc(CO)c1 + hydrogen atom, [H] | 338 |

## NC(=O)c1cnccc1F

| bond | radicals formed | bond dissociation enthalpy (kJ/mol) |
| --- | --- | --- |
| C-F | NC(=O)c1[c]ccnc1 + fluorine atom, [F] | 521 |
| C-H | NC(=O)c1cnc[c]c1F + hydrogen atom, [H] | 484 |
| N-H | [NH]C(=O)c1cnccc1F + hydrogen atom, [H] | 478 |
| C-H | NC(=O)c1[c]nccc1F + hydrogen atom, [H] | 457 |
| C-H | NC(=O)c1cn[c]cc1F + hydrogen atom, [H] | 453 |
| C-C | N[C]=O + Fc1[c]cncc1 | 429 |
| C-N | amino radical, [NH2] + O=[C]c1cnccc1F | 421 |